Geometry (calculated, isolated molecules, Å, at the energy minimum)

CN(c1ccc(O)cc1)[C@H]1CNC[C@@H]2CCCCN[C@@H]21, C16H25N3O:

Rotational constants (GHz): 0.595, 0.202, 0.167

45
CN(c1ccc(O)cc1)[C@H]1CNC[C@@H]2CCCCN[C@@H]21
H 0.52 -3.30 -1.08
H -1.13 -2.85 -0.66
H -0.86 0.54 -1.52
H -0.62 -2.89 -2.37
H -1.01 2.15 -0.23
H -0.97 1.38 4.68
H 0.17 3.08 3.60
N 0.09 -1.26 -1.20
H 1.69 -2.79 -2.73
H 0.77 0.30 3.07
C 1.95 -1.74 -2.70
C -0.15 2.61 1.55
C -0.75 -0.49 1.76
H 3.62 -2.05 -4.00
H 4.94 -0.26 -4.59
H -0.43 -0.71 3.85
H -2.14 1.17 3.41
H 0.90 2.29 1.53
C -0.39 0.39 0.56
C -0.31 0.08 3.11
C -2.23 -0.84 1.73
H -0.18 3.62 1.14
C 1.19 -0.84 -1.95
C -0.64 2.66 3.00
H -1.47 3.35 3.07
H -3.50 -1.86 0.51
H -2.92 0.19 -0.62
H -0.21 -1.43 1.61
O 4.51 0.48 -4.16
C 2.69 0.93 -2.72
C -0.31 -2.65 -1.34
H 0.71 0.45 0.52
C -2.31 -0.72 -0.66
N -0.96 1.74 0.69
H 1.05 1.27 -1.42
H -2.83 0.08 1.81
C -0.86 -0.25 -0.76
C 3.43 0.01 -3.45
H 2.98 1.97 -2.73
C -1.07 1.31 3.60
H -2.58 -1.26 -1.56
H -2.48 -1.48 2.58
C 3.06 -1.32 -3.43
N -2.53 -1.56 0.50
C 1.59 0.52 -1.99

CN(c1ccc(OC(=O)C2CCNCC2)cc1)c1nn[nH]n1, C14H18N6O2:

Rotational constants (GHz): 1.166, 0.087, 0.085

40
CN(c1ccc(OC(=O)C2CCNCC2)cc1)c1nn[nH]n1
H 3.38 -2.53 2.49
H -0.42 2.46 -2.64
C 3.44 -1.99 3.43
N 2.75 -1.41 6.01
H -0.89 3.22 -4.99
H -2.35 3.07 -4.04
H -3.83 1.09 -4.46
N -2.13 1.63 -5.50
H -3.33 -0.06 -5.68
C -2.96 0.59 -4.89
H -1.39 1.19 -6.03
H 0.09 1.26 -3.83
H -1.44 -0.80 -4.26
C -2.25 -0.22 -3.82
C 1.37 -0.88 2.64
H -2.49 1.22 -2.23
H -1.81 -0.20 1.69
O -0.36 -1.12 -1.88
C -0.78 1.76 -3.40
N 0.78 -0.49 5.47
O -0.83 0.65 -0.55
C 2.02 -0.48 1.47
H -2.94 -0.94 -3.37
H -0.53 -1.08 3.61
H 3.70 -2.67 4.23
C 1.30 0.00 0.39
H 4.22 -1.23 3.36
C -0.90 -0.06 -1.72
N 1.06 -0.45 6.77
C 1.87 -1.10 5.01
C -0.74 -0.28 1.64
C -1.68 0.70 -2.75
N 2.13 -1.42 3.71
H 1.80 0.30 -0.52
C -0.02 -0.78 2.71
H 0.44 -0.04 7.45
H 3.10 -0.55 1.39
C -1.54 2.50 -4.49
N 2.21 -0.98 7.12
C -0.08 0.10 0.48